Computed positions (Å), molecules relaxed and distorted. Atoms in the order of the SMILES, hydrogens last

C=CC/C=C\c1cccc(NC(C)=O)c1:

1899 meV higher:
atom x y z
C1 2.732 -1.297 1.860
C2 3.094 -0.537 0.787
C3 2.829 0.852 0.594
C4 2.057 1.705 1.668
C5 0.834 1.977 1.812
C6 -0.289 1.609 0.895
C7 -1.253 2.528 0.673
C8 -2.274 2.214 -0.165
C9 -2.339 1.001 -0.869
C10 -1.334 -0.002 -0.605
N11 -1.354 -1.252 -1.094
C12 -2.209 -1.862 -2.089
C13 -1.902 -3.230 -2.452
O14 -3.134 -1.260 -2.536
C15 -0.312 0.331 0.293
H16 2.906 -2.318 2.094
H17 2.086 -0.836 2.672
H18 3.696 -1.035 0.148
H19 2.139 0.946 -0.294
H20 3.712 1.371 0.277
H21 2.862 1.904 2.509
H22 0.600 2.534 2.656
H23 -1.327 3.441 1.126
H24 -3.017 2.901 -0.419
H25 -3.153 0.787 -1.582
H26 -0.599 -1.852 -0.876
H27 -1.471 -3.732 -1.619
H28 -2.692 -3.673 -2.880
H29 -1.097 -3.127 -3.228
H30 0.409 -0.403 0.566

Relaxed:
atom x y z
C1 2.670 -1.256 1.925
C2 3.086 -0.569 0.862
C3 2.773 0.875 0.579
C4 2.131 1.617 1.711
C5 0.839 1.951 1.824
C6 -0.252 1.612 0.896
C7 -1.255 2.551 0.632
C8 -2.283 2.241 -0.245
C9 -2.359 0.998 -0.868
C10 -1.376 0.050 -0.588
N11 -1.367 -1.247 -1.134
C12 -2.222 -1.798 -2.052
C13 -1.851 -3.206 -2.454
O14 -3.175 -1.215 -2.530
C15 -0.334 0.361 0.290
H16 2.935 -2.296 2.054
H17 2.062 -0.794 2.691
H18 3.697 -1.069 0.118
H19 2.145 0.931 -0.314
H20 3.708 1.378 0.322
H21 2.799 1.940 2.502
H22 0.550 2.563 2.671
H23 -1.216 3.520 1.109
H24 -3.049 2.975 -0.451
H25 -3.162 0.758 -1.542
H26 -0.614 -1.834 -0.822
H27 -1.447 -3.781 -1.623
H28 -2.736 -3.697 -2.845
H29 -1.100 -3.167 -3.242
H30 0.405 -0.395 0.525

COc1ccc([C@](N)(C#N)CC(C)=O)cc1:

Relaxed:
atom x y z
C1 -2.322 2.032 4.108
O2 -1.336 2.514 3.214
C3 -1.079 1.756 2.118
C4 -1.700 0.545 1.833
C5 -1.357 -0.146 0.669
C6 -0.409 0.352 -0.210
C7 0.027 -0.399 -1.463
N8 0.190 0.546 -2.562
C9 -0.971 -1.456 -1.775
N10 -1.755 -2.272 -2.011
C11 1.376 -1.080 -1.189
C12 1.948 -1.881 -2.342
C13 3.144 -2.734 -2.013
O14 1.476 -1.841 -3.456
C15 0.209 1.572 0.090
C16 -0.121 2.267 1.238
H17 -3.290 1.938 3.614
H18 -2.390 2.768 4.902
H19 -2.035 1.068 4.530
H20 -2.448 0.131 2.489
H21 -1.857 -1.082 0.455
H22 0.412 0.032 -3.406
H23 -0.675 1.050 -2.710
H24 1.292 -1.728 -0.314
H25 2.097 -0.299 -0.934
H26 2.824 -3.565 -1.382
H27 3.879 -2.162 -1.446
H28 3.584 -3.120 -2.925
H29 0.939 1.978 -0.596
H30 0.347 3.212 1.473

1404 meV higher:
atom x y z
C1 -2.322 2.032 4.108
O2 -1.336 2.514 3.214
C3 -1.079 1.756 2.118
C4 -1.550 0.628 1.701
C5 -1.357 -0.146 0.669
C6 -0.409 0.352 -0.210
C7 0.027 -0.399 -1.463
N8 0.190 0.546 -2.562
C9 -0.971 -1.456 -1.775
N10 -1.755 -2.272 -2.011
C11 1.376 -1.080 -1.189
C12 1.948 -1.881 -2.342
C13 3.144 -2.734 -2.013
O14 1.476 -1.841 -3.456
C15 0.209 1.572 0.090
C16 -0.121 2.267 1.238
H17 -3.290 1.938 3.614
H18 -2.390 2.768 4.902
H19 -2.035 1.068 4.530
H20 -2.448 0.131 2.489
H21 -1.857 -1.082 0.455
H22 0.412 0.032 -3.406
H23 -0.675 1.050 -2.710
H24 1.292 -1.728 -0.314
H25 2.097 -0.299 -0.934
H26 2.824 -3.565 -1.382
H27 3.879 -2.162 -1.446
H28 3.584 -3.120 -2.925
H29 0.939 1.978 -0.596
H30 0.347 3.212 1.473

C=C(C)/C=C\C=N\C#CC:

Relaxed:
atom x y z
C1 1.609 2.984 -2.268
C2 1.076 1.997 -1.526
C3 1.838 1.433 -0.362
C4 -0.250 1.513 -1.899
C5 -1.042 0.558 -1.362
C6 -0.801 -0.301 -0.224
N7 -1.721 -1.139 0.119
C8 -1.496 -1.937 1.178
C9 -1.401 -2.700 2.112
C10 -1.281 -3.623 3.235
H11 2.584 3.391 -2.043
H12 1.073 3.403 -3.108
H13 2.031 0.369 -0.493
H14 2.794 1.941 -0.261
H15 1.287 1.561 0.570
H16 -0.664 2.024 -2.761
H17 -2.006 0.389 -1.826
H18 0.130 -0.246 0.329
H19 -0.402 -3.404 3.838
H20 -1.201 -4.649 2.877
H21 -2.159 -3.562 3.876

6701 meV higher:
atom x y z
C1 1.619 2.944 -2.328
C2 1.218 2.029 -1.513
C3 1.687 1.155 -0.330
C4 -0.258 1.458 -1.839
C5 -1.009 0.459 -1.313
C6 -0.566 -0.440 -0.208
N7 -1.817 -1.033 0.207
C8 -1.459 -2.081 1.041
C9 -1.391 -2.698 2.109
C10 -1.056 -3.613 3.143
H11 2.709 3.246 -2.152
H12 1.096 3.312 -3.089
H13 2.023 0.260 -0.539
H14 2.834 2.004 -0.257
H15 1.302 1.524 0.626
H16 -0.647 1.874 -2.657
H17 -2.219 0.281 -1.854
H18 0.249 -0.145 0.239
H19 -0.490 -3.318 3.867
H20 -1.048 -4.620 2.843
H21 -2.081 -3.510 3.645